## Calculated isomers of C9H14O2 (gas phase, 298.15 K, machine-learned potential, ±0.9 kJ/mol)

{"isomer": "CC(=O)[C@H]1CCC(=O)[C@@H](C)C1", "delta_h_relative_to_the_lowest_isomer_listed_kj_per_mol": 0.0}
{"isomer": "CC(=O)[C@H]1CCC(=O)[C@H](C)C1", "delta_h_relative_to_the_lowest_isomer_listed_kj_per_mol": 1.7}